Calculated positions (Å) and forces (kcal/mol/Å, ±0.2), one bond to hydrogen stretched or pressed. Atoms in the order of the SMILES, hydrogens last

molecule,bond,relaxed length (Å),length (Å),"force on H, away from its neighbour (kcal/mol/Å)",energy above the relaxed shape (kcal/mol)
C=CC[C@H](O)[C@@H](O)C(C)C,C9–H22,1.090,1.002,86.5,3.5
O=C(CS)SCC1CC1,C3–H11,1.088,1.196,-61.3,3.7

# C=CC[C@H](O)[C@@H](O)C(C)C

26
positions, forces
C -3.056 2.452 -0.507 -0.2 0.5 -0.8
C -1.805 2.107 -0.814 -0.3 -0.3 0.6
C -0.906 1.308 0.077 -0.2 -0.3 0.3
C -0.773 -0.122 -0.440 0.5 0.0 -0.4
O -2.045 -0.768 -0.462 0.2 0.0 0.2
C 0.093 -1.013 0.437 -0.1 0.1 0.3
O 0.107 -2.322 -0.109 0.2 -0.1 -0.1
C 1.537 -0.552 0.600 -1.3 -0.5 -0.3
C 2.258 -0.378 -0.733 -78.6 -18.1 -13.1
C 2.292 -1.533 1.492 -0.6 0.3 -0.1
H -3.675 3.004 -1.200 0.3 -0.2 0.4
H -3.483 2.203 0.456 -0.1 -0.2 0.3
H -1.407 2.373 -1.788 0.1 0.2 -0.5
H 0.082 1.768 0.114 0.0 0.0 -0.1
H -1.309 1.278 1.092 0.0 0.1 -0.1
H -0.357 -0.112 -1.453 -0.2 -0.1 0.2
H -2.667 -0.188 -0.908 -0.1 0.3 -0.2
H -0.376 -1.036 1.430 -0.2 -0.1 0.1
H -0.804 -2.530 -0.334 -0.2 0.0 0.0
H 1.507 0.413 1.114 0.0 -0.1 0.0
H 1.829 0.424 -1.334 -1.6 -0.5 -0.4
H 3.222 -0.155 -0.576 83.2 19.1 14.0
H 2.210 -1.299 -1.311 -1.6 -0.4 -0.3
H 1.788 -1.659 2.451 0.2 0.1 -0.2
H 2.351 -2.509 1.014 0.2 0.1 0.0
H 3.303 -1.175 1.681 0.1 -0.1 0.1

# O=C(CS)SCC1CC1

19
positions, forces
O 0.301 -1.330 1.625 0.4 -0.6 0.3
C -0.076 -1.834 0.594 -1.7 0.0 -2.6
C 0.292 -3.248 0.205 -25.5 -16.2 -46.9
S 2.062 -3.356 -0.174 -1.5 -0.6 -1.3
S -1.087 -1.015 -0.594 0.3 -0.1 0.4
C -1.196 0.608 0.198 -0.1 0.3 0.1
C 0.018 1.454 -0.044 -0.1 0.2 0.1
C 0.123 2.234 -1.319 -0.2 0.2 -0.3
C -0.136 2.949 -0.019 -0.4 0.0 0.1
H 0.041 -3.915 1.026 -1.2 -1.0 -1.2
H -0.285 -3.596 -0.783 29.3 18.0 50.8
H 2.466 -2.917 1.023 0.0 0.3 0.5
H -2.087 1.078 -0.220 0.1 -0.1 0.1
H -1.354 0.430 1.261 -0.2 0.0 -0.2
H 0.934 1.053 0.363 0.3 -0.2 0.2
H 1.095 2.340 -1.773 0.1 -0.1 0.0
H -0.699 2.156 -2.017 0.1 0.0 0.1
H -1.128 3.344 0.146 0.1 0.0 -0.1
H 0.663 3.533 0.411 0.2 0.1 0.0